Isomers (calculated, isolated molecules, 298.15 K)

C12H10BrF3O (±1.1 kJ/mol)

isomer,ΔH relative to the lowest isomer listed (kJ/mol)
C=C[C@@H](Br)O/C=C\c1ccc(C(F)(F)F)cc1,0
C=C[C@@H](Br)O/C=C/c1ccc(C(F)(F)F)cc1,2

C10H12ClN5O6 (±1.3 kJ/mol)

isomer,ΔH relative to the lowest isomer listed (kJ/mol)
COC(=O)O/N=C(/OC[C@@](O)(Cl)/C=N/O)c1cnc(C)nn1,0
COC(=O)O/N=C(\OC[C@@](O)(Cl)/C=N\O)c1cnc(C)nn1,1
COC(=O)O/N=C(\OC[C@@](O)(Cl)/C=N/O)c1cnc(C)nn1,3
COC(=O)O/N=C(/OC[C@@](O)(Cl)/C=N\O)c1cnc(C)nn1,15

C6H13NO2S (±1.9 kJ/mol)

isomer,ΔH relative to the lowest isomer listed (kJ/mol)
CS[C@@H](CN)CCC(=O)O,0
CSC[C@@H](N)COC(C)=O,25
CN1CC[C@@H](S(C)(=O)=O)C1,107
CS(=O)(=O)[C@@H](N)CC1CC1,154
CN(C)CO/C=C/[S@@](C)=O,257

C7H9F3O (±0.9 kJ/mol)

isomer,ΔH relative to the lowest isomer listed (kJ/mol)
O[C@@H]1C=CCC[C@H]1C(F)(F)F,0
O[C@@H]1C=CCC[C@@H]1C(F)(F)F,5

C6H10F3NO (±0.9 kJ/mol)

isomer,ΔH relative to the lowest isomer listed (kJ/mol)
N[C@@H]1CCC[C@H](C(F)(F)F)O1,0
N[C@@H]1CCC[C@@H](C(F)(F)F)O1,9

C8H19N (±1.7 kJ/mol)

isomer,ΔH relative to the lowest isomer listed (kJ/mol)
CC(C)C[C@@H](N)C(C)C,0
CCC[C@@H](N)CC(C)C,2
CCCC[C@@H](C)N(C)C,59

C6H10N2O (±0.8 kJ/mol)

isomer,ΔH relative to the lowest isomer listed (kJ/mol)
C=C(C)/C=N/CC(N)=O,0
C=C(C)/C=N\CC(N)=O,27

C14H16N2O2S (±3 kJ/mol)

isomer,ΔH relative to the lowest isomer listed (kJ/mol)
O=C(O)c1cccnc1/C=N/C=C\C1CCSCC1,0
CC(C)(C)c1ncncc1S(=O)(=O)c1ccccc1,54
C#C[C@@]12SCC[C@H](C(=O)O)[C@@H]1[C@@H](C#N)[C@H]1CCN[C@H]12,93
C=C[C@@H]1C[C@@H](C(=O)Oc2ccncc2)[C@@H]2SC[C@@H]2N1,104
O=C(N/C=C/[C@@H]1CSC[C@H]1/C=N\O)c1ccccc1,130
C[C@@](/C=N/O)(c1cccs1)c1cnccc1CCO,186